Bond dissociation enthalpies (computed, gas phase, 298.15 K, from a machine-learned potential, ±3 kJ/mol)

**C=Cc1cccc(C(=O)OCC(=O)OC)c1**

bond	radicals formed	bond dissociation enthalpy (kJ/mol)
C-C	vinyl radical ([CH]=C) + COC(=O)COC(=O)c1c[c]ccc1	486
C-H	C=Cc1cc[c]c(C(=O)OCC(=O)OC)c1 + hydrogen atom ([H])	478
C-H	C=Cc1[c]c(C(=O)OCC(=O)OC)ccc1 + hydrogen atom ([H])	477
C-H	C=Cc1c[c]cc(C(=O)OCC(=O)OC)c1 + hydrogen atom ([H])	473
C-H	C=Cc1[c]ccc(C(=O)OCC(=O)OC)c1 + hydrogen atom ([H])	470
C-H	[CH]=Cc1cccc(C(=O)OCC(=O)OC)c1 + hydrogen atom ([H])	469
C-C	C=Cc1c[c]ccc1 + COC(=O)CO[C]=O	456
C-H	C=[C]c1cccc(C(=O)OCC(=O)OC)c1 + hydrogen atom ([H])	434
C-O	C=Cc1cccc([C]=O)c1 + COC(=O)C[O]	427
C-O	C=Cc1cccc(C(=O)OC[C]=O)c1 + methoxy radical (C[O])	420
C-H	[CH2]OC(=O)COC(=O)c1cccc(C=C)c1 + hydrogen atom ([H])	418
C-H	C=Cc1cccc(C(=O)O[CH]C(=O)OC)c1 + hydrogen atom ([H])	386
C-C	[CH2]OC(=O)c1cccc(C=C)c1 + CO[C]=O	379
C-O	C=Cc1cccc(C(=O)OCC([O])=O)c1 + methyl radical ([CH3])	375
C-O	C=Cc1cccc(C([O])=O)c1 + [CH2]C(=O)OC	347

**C=Cc1cccc(C(=O)OCC(C)=O)c1**

bond	radicals formed	bond dissociation enthalpy (kJ/mol)
C-C	vinyl radical ([CH]=C) + CC(=O)COC(=O)c1c[c]ccc1	486
C-H	C=Cc1cc[c]c(C(=O)OCC(C)=O)c1 + hydrogen atom ([H])	478
C-H	C=Cc1[c]c(C(=O)OCC(C)=O)ccc1 + hydrogen atom ([H])	473
C-H	C=Cc1c[c]cc(C(=O)OCC(C)=O)c1 + hydrogen atom ([H])	472
C-H	C=Cc1[c]ccc(C(=O)OCC(C)=O)c1 + hydrogen atom ([H])	470
C-H	[CH]=Cc1cccc(C(=O)OCC(C)=O)c1 + hydrogen atom ([H])	464
C-C	C=Cc1c[c]ccc1 + CC(=O)CO[C]=O	456
C-H	C=[C]c1cccc(C(=O)OCC(C)=O)c1 + hydrogen atom ([H])	434
C-O	C=Cc1cccc([C]=O)c1 + CC(=O)C[O]	416
C-H	[CH2]C(=O)COC(=O)c1cccc(C=C)c1 + hydrogen atom ([H])	403
C-H	C=Cc1cccc(C(=O)O[CH]C(C)=O)c1 + hydrogen atom ([H])	376
C-C	C=Cc1cccc(C(=O)OC[C]=O)c1 + methyl radical ([CH3])	357
C-O	C=Cc1cccc(C([O])=O)c1 + [CH2]C(C)=O	342
C-C	[CH2]OC(=O)c1cccc(C=C)c1 + acetyl radical (C[C]=O)	340

**C=Cc1cccc(C(=O)OCC(C)C)c1**

bond	radicals formed	bond dissociation enthalpy (kJ/mol)
C-C	vinyl radical ([CH]=C) + CC(C)COC(=O)c1c[c]ccc1	486
C-H	C=Cc1cc[c]c(C(=O)OCC(C)C)c1 + hydrogen atom ([H])	477
C-H	C=Cc1[c]c(C(=O)OCC(C)C)ccc1 + hydrogen atom ([H])	473
C-H	C=Cc1c[c]cc(C(=O)OCC(C)C)c1 + hydrogen atom ([H])	472
C-H	C=Cc1[c]ccc(C(=O)OCC(C)C)c1 + hydrogen atom ([H])	470
C-H	[CH]=Cc1cccc(C(=O)OCC(C)C)c1 + hydrogen atom ([H])	465
C-C	C=Cc1c[c]ccc1 + CC(C)CO[C]=O	449
C-H	C=[C]c1cccc(C(=O)OCC(C)C)c1 + hydrogen atom ([H])	433
C-H	[CH2]C(C)COC(=O)c1cccc(C=C)c1 + hydrogen atom ([H])	427
C-O	C=Cc1cccc([C]=O)c1 + CC(C)C[O]	421
C-H	C=Cc1cccc(C(=O)O[CH]C(C)C)c1 + hydrogen atom ([H])	411
C-H	C=Cc1cccc(C(=O)OC[C](C)C)c1 + hydrogen atom ([H])	408
C-O	C=Cc1cccc(C([O])=O)c1 + [CH2]C(C)C	378
C-C	C=Cc1cccc(C(=O)OC[CH]C)c1 + methyl radical ([CH3])	374
C-C	[CH2]OC(=O)c1cccc(C=C)c1 + isopropyl radical (C[CH]C)	370

**C=Cc1cccc(C(=O)OCC(F)(F)F)c1**

bond	radicals formed	bond dissociation enthalpy (kJ/mol)
C-F	C=Cc1cccc(C(=O)OC[C](F)F)c1 + fluorine atom ([F])	531
C-C	vinyl radical ([CH]=C) + O=C(OCC(F)(F)F)c1c[c]ccc1	487
C-H	C=Cc1cc[c]c(C(=O)OCC(F)(F)F)c1 + hydrogen atom ([H])	479
C-H	C=Cc1[c]c(C(=O)OCC(F)(F)F)ccc1 + hydrogen atom ([H])	474
C-H	C=Cc1c[c]cc(C(=O)OCC(F)(F)F)c1 + hydrogen atom ([H])	474
C-H	C=Cc1[c]ccc(C(=O)OCC(F)(F)F)c1 + hydrogen atom ([H])	473
C-H	[CH]=Cc1cccc(C(=O)OCC(F)(F)F)c1 + hydrogen atom ([H])	465
C-C	C=Cc1c[c]ccc1 + O=[C]OCC(F)(F)F	458
C-H	C=[C]c1cccc(C(=O)OCC(F)(F)F)c1 + hydrogen atom ([H])	434
C-O	C=Cc1cccc([C]=O)c1 + [O]CC(F)(F)F	420
C-H	C=Cc1cccc(C(=O)O[CH]C(F)(F)F)c1 + hydrogen atom ([H])	417
C-C	[CH2]OC(=O)c1cccc(C=C)c1 + F[C](F)F	403
C-O	C=Cc1cccc(C([O])=O)c1 + [CH2]C(F)(F)F	368

**C=Cc1cccc(C(=O)OCC(N)=O)c1**

bond	radicals formed	bond dissociation enthalpy (kJ/mol)
C-C	vinyl radical ([CH]=C) + NC(=O)COC(=O)c1c[c]ccc1	487
C-H	C=Cc1[c]ccc(C(=O)OCC(N)=O)c1 + hydrogen atom ([H])	474
C-H	C=Cc1cc[c]c(C(=O)OCC(N)=O)c1 + hydrogen atom ([H])	474
N-H	C=Cc1cccc(C(=O)OCC([NH])=O)c1 + hydrogen atom ([H])	473
C-H	C=Cc1c[c]cc(C(=O)OCC(N)=O)c1 + hydrogen atom ([H])	473
C-H	C=Cc1[c]c(C(=O)OCC(N)=O)ccc1 + hydrogen atom ([H])	471
C-H	[CH]=Cc1cccc(C(=O)OCC(N)=O)c1 + hydrogen atom ([H])	464
C-C	C=Cc1c[c]ccc1 + NC(=O)CO[C]=O	452
C-H	C=[C]c1cccc(C(=O)OCC(N)=O)c1 + hydrogen atom ([H])	434
C-N	C=Cc1cccc(C(=O)OC[C]=O)c1 + amino radical ([NH2])	418
C-O	C=Cc1cccc([C]=O)c1 + NC(=O)C[O]	411
C-H	C=Cc1cccc(C(=O)O[CH]C(N)=O)c1 + hydrogen atom ([H])	388
C-C	[CH2]OC(=O)c1cccc(C=C)c1 + N[C]=O	357
C-O	C=Cc1cccc(C([O])=O)c1 + [CH2]C(N)=O	354

**C=Cc1cccc(C(=O)OCC2CC2)c1**

bond	radicals formed	bond dissociation enthalpy (kJ/mol)
C-C	vinyl radical ([CH]=C) + O=C(OCC1CC1)c1c[c]ccc1	486
C-H	C=Cc1cc[c]c(C(=O)OCC2CC2)c1 + hydrogen atom ([H])	477
C-H	C=Cc1[c]c(C(=O)OCC2CC2)ccc1 + hydrogen atom ([H])	473
C-H	C=Cc1c[c]cc(C(=O)OCC2CC2)c1 + hydrogen atom ([H])	472
C-H	C=Cc1[c]ccc(C(=O)OCC2CC2)c1 + hydrogen atom ([H])	469
C-H	[CH]=Cc1cccc(C(=O)OCC2CC2)c1 + hydrogen atom ([H])	464
C-H	C=Cc1cccc(C(=O)OCC2[CH]C2)c1 + hydrogen atom ([H])	456
C-H	C=Cc1cccc(C(=O)OC[C]2CC2)c1 + hydrogen atom ([H])	449
C-C	C=Cc1c[c]ccc1 + O=[C]OCC1CC1	448
C-H	C=[C]c1cccc(C(=O)OCC2CC2)c1 + hydrogen atom ([H])	434
C-O	C=Cc1cccc([C]=O)c1 + [O]CC1CC1	419
C-C	[CH2]OC(=O)c1cccc(C=C)c1 + [CH]1CC1	413
C-H	C=Cc1cccc(C(=O)O[CH]C2CC2)c1 + hydrogen atom ([H])	401
C-O	C=Cc1cccc(C([O])=O)c1 + [CH2]C1CC1	364